## Calculated reaction thermochemistry (isolated molecules, 298.15 K, ±0.8 kcal/mol)

reaction: heat of reaction (kcal/mol)
CC#CCOC(=O)OCCC(C)=O + C → CC + CC#CCOC(=O)OCCC=O: 9.8
CC#CCOC(=O)OC[SiH3] + O → CC#CCOC(=O)O + OC[SiH3]: 4.6
CC#CCOC(=O)OCc1ccccc1 + [H][H] → CC=CCOC(=O)OCc1ccccc1: -41.4
CC(=O)CCOC(=O)OCOC(C)=O + O → CC(=O)CCO + CC(=O)OCOC(=O)O: 2.0
CC(=O)COC(=O)OCBr + CO → COC(C)(O)COC(=O)OCBr: -11.5
CC(=O)COC(=O)OCN(C)C + CN → CN=C(C)COC(=O)OCN(C)C + O: -0.4
CC(=O)COC(=O)OC[Si](C)(C)C + CO → COC(C)(O)COC(=O)OC[Si](C)(C)C: -9.9
CC(=O)COC(=O)OCc1cccs1 + NO → CC(COC(=O)OCc1cccs1)=NO + O: -10.1